Calculated positions (Å), a relaxed molecule. Atoms in the order of the SMILES, hydrogens last

## C[C@@H](OS(C)(=O)=O)c1ccc(N)cc1

27
C[C@@H](OS(C)(=O)=O)c1ccc(N)cc1
C 1.202 -2.445 -1.298
C 1.257 -0.988 -0.897
O 0.950 -0.251 -2.129
S 1.371 1.268 -2.240
C -0.036 2.125 -1.624
O 1.472 1.529 -3.631
O 2.472 1.510 -1.365
C 0.299 -0.608 0.194
C -1.069 -0.863 0.078
C -1.953 -0.469 1.069
C -1.491 0.187 2.214
N -2.387 0.634 3.182
C -0.124 0.445 2.333
C 0.754 0.052 1.331
H 1.456 -3.064 -0.439
H 1.909 -2.639 -2.101
H 0.205 -2.716 -1.637
H 2.267 -0.709 -0.606
H -0.901 1.825 -2.207
H -0.169 1.892 -0.572
H 0.170 3.183 -1.763
H -1.450 -1.360 -0.803
H -3.012 -0.668 0.959
H -3.253 0.125 3.220
H -1.990 0.763 4.097
H 0.249 0.962 3.208
H 1.807 0.282 1.426